# Conformers, calculated (isolated molecules, atoms numbered as in the SMILES, hydrogens last, from a machine-learned potential, ±0.4 kJ/mol)

## C=C/C=C(/C#CC)C(=O)Cc1ccccc1

| conformer | shape | energy above the lowest (kJ/mol) |
| --- | --- | --- |
| 1 | C1-C2-C3-C4 180°; C3-C4-C8-O9 25°; C4-C8-C10-C11 71°; C8-C10-C11-C12 63° | 0.00 |
| 2 | C1-C2-C3-C4 -180°; C3-C4-C8-O9 30°; C4-C8-C10-C11 74°; C8-C10-C11-C12 73° | 0.21 |
| 3 | C1-C2-C3-C4 179°; C3-C4-C8-O9 -19°; C4-C8-C10-C11 84°; C8-C10-C11-C12 49° | 0.23 |
| 4 | C1-C2-C3-C4 179°; C3-C4-C8-O9 15°; C4-C8-C10-C11 67°; C8-C10-C11-C12 50° | 0.32 |
| 5 | C1-C2-C3-C4 180°; C3-C4-C8-O9 12°; C4-C8-C10-C11 176°; C8-C10-C11-C12 88° | 4.31 |

## NC[C@@H]([SiH3])Br

| conformer | shape | energy above the lowest (kJ/mol) |
| --- | --- | --- |
| 1 | H6-N1-C2-C3 174°; N1-C2-C3-Si4 -47° | 0.00 |
| 2 | H6-N1-C2-C3 -59°; N1-C2-C3-Si4 179° | 2.15 |
| 3 | H6-N1-C2-C3 65°; N1-C2-C3-Si4 175° | 2.67 |
| 4 | H6-N1-C2-C3 -57°; N1-C2-C3-Si4 -57° | 4.38 |
| 5 | H6-N1-C2-C3 -59°; N1-C2-C3-Si4 69° | 6.16 |

## NCc1ccc(C(=O)O)cc1CC(=O)[C@@H]1CCSC1

| conformer | shape | energy above the lowest (kJ/mol) |
| --- | --- | --- |
| 1 | H20-N1-C2-C3 171°; N1-C2-C3-C4 -120°; C5-C6-C7-O8 1°; C6-C7-O9-H26 -180°; C10-C11-C12-C13 89° | 0.00 |
| 2 | H20-N1-C2-C3 52°; N1-C2-C3-C4 -121°; C5-C6-C7-O8 -178°; C6-C7-O9-H26 180°; C10-C11-C12-C13 91° | 0.74 |
| 3 | H20-N1-C2-C3 -56°; N1-C2-C3-C4 121°; C5-C6-C7-O8 178°; C6-C7-O9-H26 180°; C10-C11-C12-C13 -94° | 2.81 |
| 4 | H20-N1-C2-C3 66°; N1-C2-C3-C4 -106°; C5-C6-C7-O8 0°; C6-C7-O9-H26 -180°; C10-C11-C12-C13 -101° | 4.81 |
| 5 | H20-N1-C2-C3 -66°; N1-C2-C3-C4 109°; C5-C6-C7-O8 177°; C6-C7-O9-H26 180°; C10-C11-C12-C13 109° | 5.96 |

## OCCC(O)(O)B(O)O

| conformer | shape | energy above the lowest (kJ/mol) |
| --- | --- | --- |
| 1 | H10-O1-C2-C3 -171°; O1-C2-C3-C4 63°; C2-C3-C4-O5 -66°; C3-C4-O5-H15 40°; C3-C4-O6-H16 -176°; hydrogen bond O5-H···O1 1.90 Å; hydrogen bond O9-H···O5 2.10 Å | 0.00 |
| 2 | H10-O1-C2-C3 58°; O1-C2-C3-C4 55°; C2-C3-C4-O5 59°; C3-C4-O5-H15 62°; C3-C4-O6-H16 173°; hydrogen bond O8-H···O5 2.16 Å | 6.57 |
| 3 | H10-O1-C2-C3 73°; O1-C2-C3-C4 72°; C2-C3-C4-O5 -162°; C3-C4-O5-H15 175°; C3-C4-O6-H16 -7°; hydrogen bond O6-H···O1 1.93 Å; hydrogen bond O8-H···O6 2.11 Å | 13.06 |
| 4 | H10-O1-C2-C3 -160°; O1-C2-C3-C4 65°; C2-C3-C4-O5 65°; C3-C4-O5-H15 59°; C3-C4-O6-H16 176°; hydrogen bond O8-H···O5 2.16 Å | 13.81 |
| 5 | H10-O1-C2-C3 -54°; O1-C2-C3-C4 70°; C2-C3-C4-O5 180°; C3-C4-O5-H15 -180°; C3-C4-O6-H16 -58°; hydrogen bond O1-H···O6 2.12 Å; hydrogen bond O9-H···O6 2.23 Å | 14.00 |

## O=C(Cc1c[nH]c(Cc2cnno2)c1)c1nc2c([nH]1)CCCC2

| conformer | shape | energy above the lowest (kJ/mol) |
| --- | --- | --- |
| 1 | O1-C2-C3-C4 94°; C2-C3-C4-C5 92°; N6-C7-C8-C9 52°; C7-C8-C9-C10 113°; O1-C2-C15-N16 177° | 0.00 |
| 2 | O1-C2-C3-C4 95°; C2-C3-C4-C5 105°; N6-C7-C8-C9 -67°; C7-C8-C9-C10 -8°; O1-C2-C15-N16 177° | 0.86 |
| 3 | O1-C2-C3-C4 -3°; C2-C3-C4-C5 -107°; N6-C7-C8-C9 77°; C7-C8-C9-C10 11°; O1-C2-C15-N16 -180° | 5.20 |
| 4 | O1-C2-C3-C4 26°; C2-C3-C4-C5 124°; N6-C7-C8-C9 72°; C7-C8-C9-C10 8°; O1-C2-C15-N16 -179° | 6.15 |
| 5 | O1-C2-C3-C4 -35°; C2-C3-C4-C5 52°; N6-C7-C8-C9 74°; C7-C8-C9-C10 7°; O1-C2-C15-N16 179° | 6.49 |

## FC(F)(F)c1ccc(C#CC[C@@H]2CO2)cc1

| conformer | shape | energy above the lowest (kJ/mol) |
| --- | --- | --- |
| 1 | F1-C2-C5-C6 -152°; C10-C11-C12-C13 -95° | 0.00 |
| 2 | F1-C2-C5-C6 96°; C10-C11-C12-C13 -95° | 0.02 |
| 3 | F1-C2-C5-C6 136°; C10-C11-C12-C13 -94° | 0.03 |
| 4 | F1-C2-C5-C6 -139°; C10-C11-C12-C13 22° | 0.46 |
| 5 | F1-C2-C5-C6 90°; C10-C11-C12-C13 148° | 1.76 |